Calculated bond dissociation enthalpies (isolated molecules, 298.15 K, ±1.9 kJ/mol):

**FC(F)(F)OC1CCO1**

bond	radicals formed	bond dissociation enthalpy (kJ/mol)
C-F	fluorine atom, [F] + F[C](F)OC1CCO1	535.0
C-H	FC(F)(F)OC1[CH]CO1 + hydrogen atom, [H]	434.3
C-O	[O]C(F)(F)F + [CH]1CCO1	426.8
C-O	F[C](F)F + [O]C1CCO1	418.9
C-H	FC(F)(F)O[C]1CCO1 + hydrogen atom, [H]	410.9
C-H	FC(F)(F)OC1C[CH]O1 + hydrogen atom, [H]	409.6

**N#CC=CC[SiH3]**

bond	radicals formed	bond dissociation enthalpy (kJ/mol)
C-C	[C]#N + [CH]=CC[SiH3]	561.6
C-H	N#CC=[C]C[SiH3] + hydrogen atom, [H]	459.0
C-H	N#C[C]=CC[SiH3] + hydrogen atom, [H]	451.8
C-C	[CH]=CC#N + [CH2][SiH3]	433.7
Si-H	N#CC=CC[SiH2] + hydrogen atom, [H]	388.6
C-H	N#CC=C[CH][SiH3] + hydrogen atom, [H]	359.5
C-Si	[CH2]C=CC#N + [SiH3]	296.8